Conformers of CC(C)(CO)CBr (calculated, isolated molecules, atoms numbered as in the SMILES, hydrogens last, ±0.4 kJ/mol):

conformer: shape | relative energy (kJ/mol)
1: C1-C2-C4-O5 173°; C2-C4-O5-H16 -87°; C1-C2-C6-Br7 -68° | 0.0
2: C1-C2-C4-O5 180°; C2-C4-O5-H16 78°; C1-C2-C6-Br7 -58° | 5.1
3: C1-C2-C4-O5 62°; C2-C4-O5-H16 -177°; C1-C2-C6-Br7 63° | 5.6
4: C1-C2-C4-O5 -61°; C2-C4-O5-H16 74°; C1-C2-C6-Br7 -180° | 8.7
5: C1-C2-C4-O5 -61°; C2-C4-O5-H16 179°; C1-C2-C6-Br7 62° | 9.4

18
CC(C)(CO)CBr conformer 1, 0.0 kJ/mol
C -0.111 -1.443 -0.821
C 0.099 -0.162 -0.024
C 1.565 -0.033 0.394
C -0.288 1.030 -0.901
O -0.284 2.262 -0.198
C -0.703 -0.179 1.269
Br -2.639 -0.090 1.004
H 0.240 -2.309 -0.258
H 0.448 -1.403 -1.757
H -1.164 -1.592 -1.058
H 2.212 -0.111 -0.480
H 1.745 0.931 0.869
H 1.846 -0.824 1.091
H -1.264 0.850 -1.355
H 0.444 1.123 -1.703
H -1.145 2.364 0.211
H -0.533 -1.095 1.827
H -0.468 0.680 1.890

18
CC(C)(CO)CBr conformer 2, 5.1 kJ/mol
C -1.306 0.009 1.026
C -0.111 -0.081 0.085
C -0.580 -0.558 -1.291
C 0.522 1.306 -0.033
O 1.654 1.340 -0.888
C 0.915 -1.099 0.565
Br 1.604 -0.754 2.357
H -2.063 0.676 0.612
H -1.013 0.387 2.004
H -1.761 -0.972 1.166
H -1.285 0.158 -1.718
H 0.255 -0.677 -1.982
H -1.087 -1.520 -1.215
H 0.875 1.628 0.944
H -0.241 2.015 -0.369
H 1.350 1.337 -1.797
H 0.484 -2.095 0.613
H 1.789 -1.099 -0.079

18
CC(C)(CO)CBr conformer 3, 5.6 kJ/mol
C 0.705 0.265 -1.364
C 0.048 0.166 0.008
C -0.594 1.495 0.390
C -1.059 -0.887 -0.027
O -0.496 -2.153 -0.337
C 1.042 -0.291 1.070
Br 2.529 0.943 1.338
H 1.492 1.017 -1.358
H -0.036 0.552 -2.112
H 1.136 -0.690 -1.659
H -1.369 1.762 -0.331
H -1.050 1.444 1.380
H 0.148 2.291 0.400
H -1.793 -0.592 -0.784
H -1.563 -0.917 0.946
H -1.204 -2.793 -0.406
H 0.566 -0.374 2.044
H 1.497 -1.238 0.802

18
CC(C)(CO)CBr conformer 4, 8.7 kJ/mol
C 1.126 -0.468 0.900
C -0.018 -0.131 -0.059
C -1.330 -0.669 0.498
C -0.099 1.385 -0.252
O -0.352 2.090 0.952
C 0.341 -0.792 -1.384
Br -0.962 -0.510 -2.811
H 1.227 -1.547 1.020
H 0.930 -0.050 1.887
H 2.079 -0.076 0.539
H -1.550 -0.192 1.451
H -2.156 -0.469 -0.183
H -1.268 -1.747 0.654
H -0.926 1.626 -0.916
H 0.824 1.742 -0.723
H 0.446 2.086 1.481
H 1.278 -0.408 -1.779
H 0.408 -1.870 -1.275